## Deprotonation enthalpies of Oc1cc(C2CC2)on1, calculated (isolated molecules, 298.15 K, machine-learned potential, ±0.5 kcal/mol)

{"ion_formed": "[O-]c1cc(C2CC2)on1", "atom": "O", "deprotonation_enthalpy_kcal_per_mol": 345.9}